Calculated enthalpies of homolysis (isolated molecules, 298.15 K, some bonds left out, ±0.4 kcal/mol)

CN(C)C1C=N1:

bond: radicals formed; enthalpy of homolysis (kcal/mol)
C-N: C[N]C + [CH]1C=N1; 87.1
C-H: [CH2]N(C)C1C=N1 + [H] (hydrogen atom); 92.6
C-H: CN(C)[C]1C=N1 + [H] (hydrogen atom); 100.0
C-H: CN(C)C1[C]=N1 + [H] (hydrogen atom); 89.3

COc1cscn1:

C-O: [CH3] (methyl radical) + [O]c1cscn1; 62.1
C-O: C[O] (methoxy radical) + [c]1cscn1; 104.8
C-H: [CH2]Oc1cscn1 + [H] (hydrogen atom); 98.2
C-H: COc1[c]scn1 + [H] (hydrogen atom); 119.9
C-H: COc1cs[c]n1 + [H] (hydrogen atom); 112.2

COOC(C)CCO:

C-O: [CH3] (methyl radical) + CC(CCO)O[O]; 66.0
O-O: C[O] (methoxy radical) + CC([O])CCO; 39.0
C-O: CO[O] + C[CH]CCO; 71.2
C-C: [CH2]C(C)OOC + [CH2]O; 88.7
C-O: [CH2]CC(C)OOC + [OH] (hydroxyl radical); 95.3
C-H: [CH2]C(CCO)OOC + [H] (hydrogen atom); 103.1
C-H: COOC(C)[CH]CO + [H] (hydrogen atom); 99.7
C-H: COOC(C)C[CH]O + [H] (hydrogen atom); 93.6
O-H: COOC(C)CC[O] + [H] (hydrogen atom); 105.3